Heats of reaction, calculated (isolated molecules, 298.15 K, machine-learned potential, ±0.04 eV)

reaction	ΔH (eV)	Gibbs energy of reaction (eV)
COc1cccc(C(=O)CCc2ccccc2)c1 + C (methane) -> CCc1ccccc1 (ethylbenzene) + COc1cccc(C(C)=O)c1	0.131	-0.007
COc1cccc(C(=O)CCc2ccccc2)c1 + C#N (hydrogen cyanide) -> COc1cccc(C(O)(C#N)CCc2ccccc2)c1	-0.368	0.131